**Reaction thermochemistry (calculated, gas phase, 298.15 K, ±0.7 kcal/mol)**

reaction	ΔH (kcal/mol)
CCC1CCN(F)C(=O)C1 + ClCl (chlorine) -> CCC1CC(=O)N(F)C(Cl)C1 + Cl (hydrogen chloride)	-30.7
CCC1CCN(F)C(=O)C1 + C (methane) -> CC (ethane) + CC1CCN(F)C(=O)C1	2.3
CCC1CCN(F)C(=O)C1 + ClCl (chlorine) -> CCC1CC(=O)N(F)CC1Cl + Cl (hydrogen chloride)	-28.9
CCC1CCN(N)C(=O)C1 + C (methane) -> CC (ethane) + CC1CCN(N)C(=O)C1	2.3
CCC1CCN(N)C(=O)C1 + ClCl (chlorine) -> CCC1(Cl)CCN(N)C(=O)C1 + Cl (hydrogen chloride)	-32.9
CCC1CCN(N)C(=O)C1 + ClCl (chlorine) -> CC(Cl)C1CCN(N)C(=O)C1 + Cl (hydrogen chloride)	-31.3
CCC1CCN(OC(C)=O)C(=O)C1 + ClCl (chlorine) -> CC(=O)ON1CCC(C(C)Cl)CC1=O + Cl (hydrogen chloride)	-31.3
CCC1CCN(OC(C)=O)C(=O)C1 + C (methane) -> CC (ethane) + CC(=O)ON1CCC(C)CC1=O	2.3
CCC1CCN(OC(C)=O)C(=O)C1 + ClCl (chlorine) -> CCC1CC(=O)N(OC(C)=O)CC1Cl + Cl (hydrogen chloride)	-29.9
CCC1CCN(SC)C(=O)C1 + ClCl (chlorine) -> CCC1(Cl)CCN(SC)C(=O)C1 + Cl (hydrogen chloride)	-33.3
CCC1CCN(SC)C(=O)C1 + ClCl (chlorine) -> CCC1CC(=O)N(SC)CC1Cl + Cl (hydrogen chloride)	-30.4
CCC1CCN(SC)C(=O)C1 + C (methane) -> CC (ethane) + CSN1CCC(C)CC1=O	2.3
CCC1CCN([N+](=O)[O-])C(=O)C1 + ClCl (chlorine) -> CCC1(Cl)CCN([N+](=O)[O-])C(=O)C1 + Cl (hydrogen chloride)	-32.0
CCC1CCN([N+](=O)[O-])C(=O)C1 + ClCl (chlorine) -> CC(Cl)C1CCN([N+](=O)[O-])C(=O)C1 + Cl (hydrogen chloride)	-30.8
CCC1CCN([N+](=O)[O-])C(=O)C1 + C (methane) -> CC (ethane) + CC1CCN([N+](=O)[O-])C(=O)C1	2.3
CCN1CCC(C(=O)OC)CC1=O + O (water) -> CCN1CCC(C(=O)O)CC1=O + CO (methanol)	5.2
CCN1CCC(C(=O)OC)CC1=O + C (methane) -> CCN1CCC(C)CC1=O + COC=O (methyl formate)	8.1
CCN1CCC(C(=O)OC)CC1=O + ClCl (chlorine) -> CCN1CCC(C(=O)OCCl)CC1=O + Cl (hydrogen chloride)	-26.4
CCN1CCC(C(=O)OC)CC1=O + ClCl (chlorine) -> CCN1C(=O)CC(C(=O)OC)CC1Cl + Cl (hydrogen chloride)	-31.3
CCN1CCC(C(C)(C)C)CC1=O + ClCl (chlorine) -> CCN1CC(Cl)C(C(C)(C)C)CC1=O + Cl (hydrogen chloride)	-28.7
CCN1CCC(C(C)(C)C)CC1=O + C (methane) -> CC (ethane) + CCN1CCC(C(C)C)CC1=O	4.1
CCN1CCC(C(C)(C)C)CC1=O + ClCl (chlorine) -> CCN1C(=O)CC(C(C)(C)C)CC1Cl + Cl (hydrogen chloride)	-33.6
CCN1CCC(C(N)=O)CC1=O + C (methane) -> CC (ethane) + CN1CCC(C(N)=O)CC1=O	4.5
CCN1CCC(C(N)=O)CC1=O + O (water) -> CCN1CCC(C(=O)O)CC1=O + N (ammonia)	1.6
CCN1CCC(C(N)=O)CC1=O + ClCl (chlorine) -> CCN1CC(Cl)C(C(N)=O)CC1=O + Cl (hydrogen chloride)	-29.6
CCN1CCC(C(N)=O)CC1=O + C (methane) -> CCN1CCC(C)CC1=O + NC=O (formamide)	7.9